Computed conformers (gas phase, atoms numbered as in the SMILES, hydrogens last, from a machine-learned potential, ±0.1 kcal/mol)

CC(=O)C/C=C/C=N/C(C)C:

conformer: shape | relative energy (kcal/mol)
- 1: C1-C2-C4-C5 165°; C2-C4-C5-C6 -132°; C5-C6-C7-N8 179°; C7-N8-C9-C10 118° | 0.00
- 2: C1-C2-C4-C5 -170°; C2-C4-C5-C6 129°; C5-C6-C7-N8 180°; C7-N8-C9-C10 -121° | 0.01
- 3: C1-C2-C4-C5 85°; C2-C4-C5-C6 -114°; C5-C6-C7-N8 -179°; C7-N8-C9-C10 -119° | 0.09
- 4: C1-C2-C4-C5 -69°; C2-C4-C5-C6 -104°; C5-C6-C7-N8 -179°; C7-N8-C9-C10 122° | 1.11
- 5: C1-C2-C4-C5 -79°; C2-C4-C5-C6 -14°; C5-C6-C7-N8 -179°; C7-N8-C9-C10 119° | 1.33

CC(=O)C/C=C\C=N/C(C)C:

- 1: C1-C2-C4-C5 86°; C2-C4-C5-C6 -106°; C5-C6-C7-N8 179°; C7-N8-C9-C10 -91° | 0.00
- 2: C1-C2-C4-C5 -84°; C2-C4-C5-C6 104°; C5-C6-C7-N8 -177°; C7-N8-C9-C10 -151° | 0.01
- 3: C1-C2-C4-C5 167°; C2-C4-C5-C6 -150°; C5-C6-C7-N8 178°; C7-N8-C9-C10 -146° | 0.02
- 4: C1-C2-C4-C5 -85°; C2-C4-C5-C6 108°; C5-C6-C7-N8 179°; C7-N8-C9-C10 93° | 0.03
- 5: C1-C2-C4-C5 -88°; C2-C4-C5-C6 110°; C5-C6-C7-N8 -180°; C7-N8-C9-C10 -89° | 0.05

CC(=O)C/C=C/C=N/C(F)F:

- 1: C1-C2-C4-C5 164°; C2-C4-C5-C6 -132°; C5-C6-C7-N8 -180°; C7-N8-C9-F10 11° | 0.00
- 2: C1-C2-C4-C5 174°; C2-C4-C5-C6 -129°; C5-C6-C7-N8 -180°; C7-N8-C9-F10 12° | 0.03
- 3: C1-C2-C4-C5 -94°; C2-C4-C5-C6 116°; C5-C6-C7-N8 -180°; C7-N8-C9-F10 10° | 0.45
- 4: C1-C2-C4-C5 -105°; C2-C4-C5-C6 121°; C5-C6-C7-N8 -179°; C7-N8-C9-F10 -9° | 0.55
- 5: C1-C2-C4-C5 95°; C2-C4-C5-C6 -118°; C5-C6-C7-N8 180°; C7-N8-C9-F10 -58° | 2.32

CC(=O)C/C=C/C=N\C(F)F:

- 1: C1-C2-C4-C5 -177°; C2-C4-C5-C6 128°; C5-C6-C7-N8 178°; C7-N8-C9-F10 -179° | 0.00
- 2: C1-C2-C4-C5 168°; C2-C4-C5-C6 -131°; C5-C6-C7-N8 179°; C7-N8-C9-F10 -59° | 0.34
- 3: C1-C2-C4-C5 -98°; C2-C4-C5-C6 117°; C5-C6-C7-N8 -178°; C7-N8-C9-F10 -63° | 0.42
- 4: C1-C2-C4-C5 85°; C2-C4-C5-C6 13°; C5-C6-C7-N8 -179°; C7-N8-C9-F10 179° | 1.09
- 5: C1-C2-C4-C5 -48°; C2-C4-C5-C6 -112°; C5-C6-C7-N8 -178°; C7-N8-C9-F10 180° | 1.11

CC(=O)C/C=C\C=N\C(F)F:

- 1: C1-C2-C4-C5 -168°; C2-C4-C5-C6 146°; C5-C6-C7-N8 179°; C7-N8-C9-F10 126° | 0.00
- 2: C1-C2-C4-C5 173°; C2-C4-C5-C6 -135°; C5-C6-C7-N8 180°; C7-N8-C9-F10 128° | 0.09
- 3: C1-C2-C4-C5 89°; C2-C4-C5-C6 -110°; C5-C6-C7-N8 178°; C7-N8-C9-F10 -9° | 0.29
- 4: C1-C2-C4-C5 156°; C2-C4-C5-C6 72°; C5-C6-C7-N8 -179°; C7-N8-C9-F10 132° | 0.39
- 5: C1-C2-C4-C5 -80°; C2-C4-C5-C6 -80°; C5-C6-C7-N8 179°; C7-N8-C9-F10 -15° | 0.44

CC(=O)C/C=C/C=N/S:

- 1: C1-C2-C4-C5 -165°; C2-C4-C5-C6 133°; C5-C6-C7-N8 -179°; C7-N8-S9-H18 -180° | 0.00
- 2: C1-C2-C4-C5 89°; C2-C4-C5-C6 -114°; C5-C6-C7-N8 -180°; C7-N8-S9-H18 179° | 0.17
- 3: C1-C2-C4-C5 -45°; C2-C4-C5-C6 -111°; C5-C6-C7-N8 -180°; C7-N8-S9-H18 179° | 0.88